Deprotonation enthalpies of CC(C)(N)CC#N (calculated, isolated molecules, 298.15 K, from a machine-learned potential, ±1.8 kJ/mol)

ion formed	atom	deprotonation enthalpy (kJ/mol)
CC(C)(N)[CH-]C#N	C	1551
CC(C)([NH-])CC#N	N	1595